Computed electron affinities of radicals (gas phase, 298.15 K, ±0.4 kcal/mol):

| radical | anion | electron affinity (kcal/mol) |
| --- | --- | --- |
| O=C[C](F)CC(F)(F)F | O=C[C-](F)CC(F)(F)F | 50.5 |
| O=C(O)[CH]CC(F)c1ccc(C(F)(F)F)cc1 | O=C(O)[CH-]CC(F)c1ccc(C(F)(F)F)cc1 | 54.0 |
| [O]CCC(F)CCl | [O-]CCC(F)CCl | 54.2 |
| O=C(O)[CH]C(F)S | O=C(O)[CH-]C(F)S | 58.1 |
| O=C(O)[CH]C(F)COc1ccccc1 | O=C(O)[CH-]C(F)COc1ccccc1 | 58.3 |
| [O]CC(F)Br | [O-]CC(F)Br | 59.9 |
| [C]#CCC(C)N=O | [C-]#CCC(C)N=O | 75.2 |
| O=C(O)CC(F)[S] | O=C(O)CC(F)[S-] | 76.2 |
| [C]#CC(C)N=O | [C-]#CC(C)N=O | 78.4 |
| [C]#CC(CC=C)N=O | [C-]#CC(CC=C)N=O | 80.7 |
| [O]C(=O)CCC(F)c1ccc(C(F)(F)F)cc1 | O=C([O-])CCC(F)c1ccc(C(F)(F)F)cc1 | 90.3 |
| [O]C(=O)CC(F)Cl | O=C([O-])CC(F)Cl | 91.2 |
| [O]C(=O)CC(F)Br | O=C([O-])CC(F)Br | 92.1 |
| [O]C(=O)CC(F)COc1ccccc1 | O=C([O-])CC(F)COc1ccccc1 | 93.3 |